A relaxed molecule: calculated positions (Å); atoms in the order of the SMILES, hydrogens last

atom x y z
C1 -3.287 -3.852 0.325
C2 -2.639 -3.057 -0.527
C3 -1.148 -3.037 -0.700
C4 -0.565 -1.704 -0.294
C5 -0.003 -0.908 -1.222
C6 0.534 0.450 -1.062
C7 1.643 0.840 -1.825
C8 2.191 2.104 -1.712
C9 1.628 3.032 -0.835
O10 2.235 4.248 -0.786
C11 1.682 5.203 0.096
C12 0.506 2.680 -0.089
C13 -0.029 1.399 -0.210
C14 -0.682 -1.385 1.156
C15 0.084 -2.239 2.138
C16 0.465 -0.801 1.924
H17 -2.752 -4.558 0.947
H18 -4.363 -3.820 0.419
H19 -3.198 -2.353 -1.133
H20 -0.898 -3.235 -1.744
H21 -0.712 -3.833 -0.091
H22 0.086 -1.314 -2.225
H23 2.087 0.130 -2.511
H24 3.054 2.397 -2.294
H25 0.653 5.444 -0.176
H26 1.711 4.850 1.128
H27 2.298 6.091 0.000
H28 0.038 3.385 0.580
H29 -0.906 1.142 0.365
H30 -1.674 -1.102 1.487
H31 -0.404 -2.514 3.061
H32 0.745 -2.988 1.727
H33 0.242 -0.090 2.706
H34 1.375 -0.604 1.378

SMILES: C=CC/C(=C/c1ccc(OC)cc1)C1CC1